**Tautomers, computed (isolated molecules, 298.15 K, machine-learned potential, ±0.7 kcal/mol)**

| tautomer A | tautomer B | ΔH (A to B) (kcal/mol) | ΔG (A to B) (kcal/mol) |
| --- | --- | --- | --- |
| COC(O)=COc1cccc(C(C)(C)C)c1 | COC(=O)COc1cccc(C(C)(C)C)c1 | -24.3 | -24.3 |
| CC1CC=C(O)C(=C(O)O)C1 | CC1CCC(=O)C(C(=O)O)C1 | -25.7 | -25.3 |
| CC1CCC(O)=C(C(=O)O)C1 | CC1CCC(=O)C(C(=O)O)C1 | 3.2 | 2.9 |
| CC1CC=C(O)C(C(=O)O)C1 | CC1CCC(=O)C(C(=O)O)C1 | -8.9 | -8.9 |
| CC(O)=Nc1cccc(N=C(O)C=C(O)O)c1 | CC(=O)Nc1cccc(NC(=O)CC(=O)O)c1 | -31.1 | -32.7 |
| CC(O)=Nc1cccc(N=C(O)CC(=O)O)c1 | CC(=O)Nc1cccc(NC(=O)CC(=O)O)c1 | -22.4 | -23.5 |
| C=C(O)Nc1cccc(N=C(O)CC(=O)O)c1 | CC(=O)Nc1cccc(NC(=O)CC(=O)O)c1 | -38.0 | -38.5 |
| CC(O)=Nc1cccc(NC(O)=CC(=O)O)c1 | CC(=O)Nc1cccc(NC(=O)CC(=O)O)c1 | -17.9 | -19.3 |
| NCCCC=C(O)O | NCCCCC(=O)O | -18.2 | -18.4 |
| CCC(O)C(O)=Cc1ccc(OC)cc1 | CCC(O)C(=O)Cc1ccc(OC)cc1 | -9.2 | -9.4 |
| CC=C(O)C(O)Cc1ccc(OC)cc1 | CCC(O)C(=O)Cc1ccc(OC)cc1 | -9.9 | -9.5 |
| CCC(O)=C(O)Cc1ccc(OC)cc1 | CCC(O)C(=O)Cc1ccc(OC)cc1 | -8.7 | -8.4 |
| CCC(=O)C(O)Cc1ccc(OC)cc1 | CCC(O)C(=O)Cc1ccc(OC)cc1 | 0.7 | 0.7 |
| C#CC(=O)C(O)OCN(C)C | C#CC(O)C(=O)OCN(C)C | -14.4 | -14.1 |
| C#CC(O)=C(O)OCN(C)C | C#CC(O)C(=O)OCN(C)C | -20.0 | -20.6 |